# Computed reaction thermochemistry (gas phase, 298.15 K, ±0.014 to 0.04 eV)

{"reaction": "C#CCC=C=CC#N + Br → C#CCC=CC(Br)C#N", "type": "addition of hydrogen bromide to the C=C bond", "reaction_enthalpy_ev": -1.062, "gibbs_energy_of_reaction_ev": -0.578}
{"reaction": "C#CCC=C=CC#N + [H][H] → C#CCC=CCC#N", "type": "hydrogenation of the C=C bond", "reaction_enthalpy_ev": -1.844, "gibbs_energy_of_reaction_ev": -1.444}
{"reaction": "C#CCC=C=CC#N + O → C#CCC(O)C=CC#N", "type": "addition of water to the C=C bond", "reaction_enthalpy_ev": -1.100, "gibbs_energy_of_reaction_ev": -0.589}
{"reaction": "C#CCC=C=CC#N + Cl → C#CCC(Cl)C=CC#N", "type": "addition of hydrogen chloride to the C=C bond", "reaction_enthalpy_ev": -1.199, "gibbs_energy_of_reaction_ev": -0.710}
{"reaction": "C#CCC=C=C[SiH3] + C → C#C + CCC=C=C[SiH3]", "type": "exchange of groups with methane", "reaction_enthalpy_ev": 0.232, "gibbs_energy_of_reaction_ev": 0.228}
{"reaction": "C#CCC=C=C[SiH3] + Br → C#CCC=CC([SiH3])Br", "type": "addition of hydrogen bromide to the C=C bond", "reaction_enthalpy_ev": -1.077, "gibbs_energy_of_reaction_ev": -0.592}
{"reaction": "C#CCC=C=C[SiH3] + BrBr → C#CCC=C(Br)C([SiH3])Br", "type": "addition of bromine to the C=C bond", "reaction_enthalpy_ev": -1.510, "gibbs_energy_of_reaction_ev": -0.990}
{"reaction": "C#CCC=C=C[SiH3] + ClCl → C#CC(Cl)C=C=C[SiH3] + Cl", "type": "chlorination of a saturated carbon", "reaction_enthalpy_ev": -1.133, "gibbs_energy_of_reaction_ev": -1.112}
{"reaction": "C(=CC1CCC1)=CC1CC1 + Cl → ClC(=CC1CCC1)CC1CC1", "type": "addition of hydrogen chloride to the C=C bond", "reaction_enthalpy_ev": -1.158, "gibbs_energy_of_reaction_ev": -0.682}
{"reaction": "C(=CC1CCC1)=CC1CC1 + [H][H] → CC(C)C=C=CC1CCC1", "type": "opening of the three-membered ring with hydrogen", "reaction_enthalpy_ev": -1.637, "gibbs_energy_of_reaction_ev": -1.291}
{"reaction": "C(=CC1CCC1)=CC1CC1 + O → OC(C=CC1CC1)C1CCC1", "type": "addition of water to the C=C bond", "reaction_enthalpy_ev": -0.891, "gibbs_energy_of_reaction_ev": -0.394}
{"reaction": "C(=CC1CCC1)=CC1CC1 + O → OC(=CC1CCC1)CC1CC1", "type": "addition of water to the C=C bond", "reaction_enthalpy_ev": -1.058, "gibbs_energy_of_reaction_ev": -0.563}
{"reaction": "C(=COc1ccccc1)=CC1CC1 + O[N+](=O)[O-] → O=[N+]([O-])c1ccccc1OC=C=CC1CC1 + O", "type": "nitration of the aromatic ring with nitric acid", "reaction_enthalpy_ev": -1.109, "gibbs_energy_of_reaction_ev": -1.028}
{"reaction": "C(=COc1ccccc1)=CC1CC1 + C=CC=C → C1=CCC(Oc2ccccc2)C(=CC2CC2)C1", "type": "Diels-Alder reaction with 1,3-butadiene", "reaction_enthalpy_ev": -2.410, "gibbs_energy_of_reaction_ev": -1.746}
{"reaction": "C(=COc1ccccc1)=CC1CC1 + Cl → ClC(C=CC1CC1)Oc1ccccc1", "type": "addition of hydrogen chloride to the C=C bond", "reaction_enthalpy_ev": -1.283, "gibbs_energy_of_reaction_ev": -0.806}
{"reaction": "C(=COc1ccccc1)=CC1CC1 + Cl → ClC(C=COc1ccccc1)C1CC1", "type": "addition of hydrogen chloride to the C=C bond", "reaction_enthalpy_ev": -1.233, "gibbs_energy_of_reaction_ev": -0.762}
{"reaction": "C(=Cc1cccs1)=CC1CC1 + C=CC=C → C1=CCC(c2cccs2)C(=CC2CC2)C1", "type": "Diels-Alder reaction with 1,3-butadiene", "reaction_enthalpy_ev": -2.094, "gibbs_energy_of_reaction_ev": -1.445}
{"reaction": "C(=Cc1cccs1)=CC1CC1 + BrBr → BrC(=CC1CC1)C(Br)c1cccs1", "type": "addition of bromine to the C=C bond", "reaction_enthalpy_ev": -1.509, "gibbs_energy_of_reaction_ev": -0.992}
{"reaction": "C(=Cc1cccs1)=CC1CC1 + O[N+](=O)[O-] → O=[N+]([O-])c1ccsc1C=C=CC1CC1 + O", "type": "nitration of the aromatic ring with nitric acid", "reaction_enthalpy_ev": -1.237, "gibbs_energy_of_reaction_ev": -1.168}
{"reaction": "C(=Cc1cccs1)=CC1CC1 + BrBr → BrC(=Cc1cccs1)C(Br)C1CC1", "type": "addition of bromine to the C=C bond", "reaction_enthalpy_ev": -1.630, "gibbs_energy_of_reaction_ev": -1.102}
{"reaction": "C=C(C)C=C=CS(C)(=O)=O + C=CC=C → CC1(C=C=CS(C)(=O)=O)CC=CCC1", "type": "Diels-Alder reaction with 1,3-butadiene", "reaction_enthalpy_ev": -1.658, "gibbs_energy_of_reaction_ev": -0.966}
{"reaction": "C=C(C)C=C=CS(C)(=O)=O + [H][H] → C=C(C)CC=CS(C)(=O)=O", "type": "hydrogenation of the C=C bond", "reaction_enthalpy_ev": -1.620, "gibbs_energy_of_reaction_ev": -1.227}
{"reaction": "C=C(C)C=C=CS(C)(=O)=O + Cl → CC(C)(Cl)C=C=CS(C)(=O)=O", "type": "addition of hydrogen chloride to the C=C bond", "reaction_enthalpy_ev": -0.599, "gibbs_energy_of_reaction_ev": -0.106}
{"reaction": "C=C(C)C=C=CS(C)(=O)=O + BrBr → C=C(C)C(Br)C(Br)=CS(C)(=O)=O", "type": "addition of bromine to the C=C bond", "reaction_enthalpy_ev": -1.296, "gibbs_energy_of_reaction_ev": -0.762}
{"reaction": "C=C(C)C=C=Cc1ccc(OC)cc1 + ClCl → C=C(C)C=C=Cc1ccc(OCCl)cc1 + Cl", "type": "chlorination of a saturated carbon", "reaction_enthalpy_ev": -1.308, "gibbs_energy_of_reaction_ev": -1.272}
{"reaction": "C=C(C)C=C=Cc1ccc(OC)cc1 + O[N+](=O)[O-] → C=C(C)C=C=Cc1ccc(OC)cc1[N+](=O)[O-] + O", "type": "nitration of the aromatic ring with nitric acid", "reaction_enthalpy_ev": -1.180, "gibbs_energy_of_reaction_ev": -1.109}
{"reaction": "C=C(C)C=C=Cc1ccc(OC)cc1 + O → C=C(C)C=CC(O)c1ccc(OC)cc1", "type": "addition of water to the C=C bond", "reaction_enthalpy_ev": -0.730, "gibbs_energy_of_reaction_ev": -0.219}
{"reaction": "C=C(C)C=C=Cc1ccc(OC)cc1 + O → COc1ccc(C=C=CC(C)(C)O)cc1", "type": "addition of water to the C=C bond", "reaction_enthalpy_ev": -0.400, "gibbs_energy_of_reaction_ev": 0.103}
{"reaction": "C=C=C + C=CC=C → C=C1CC=CCC1", "type": "Diels-Alder reaction with 1,3-butadiene", "reaction_enthalpy_ev": -2.202, "gibbs_energy_of_reaction_ev": -1.613}
{"reaction": "C=C=C + Br → C=C(C)Br", "type": "addition of hydrogen bromide to the C=C bond", "reaction_enthalpy_ev": -1.247, "gibbs_energy_of_reaction_ev": -0.827}
{"reaction": "C=C=C + [H][H] → C=CC", "type": "hydrogenation of the C=C bond", "reaction_enthalpy_ev": -1.755, "gibbs_energy_of_reaction_ev": -1.418}
{"reaction": "C=C=C + BrBr → C=C(Br)CBr", "type": "addition of bromine to the C=C bond", "reaction_enthalpy_ev": -1.599, "gibbs_energy_of_reaction_ev": -1.162}
{"reaction": "C=C=CB(O)O + [H][H] → CC=CB(O)O", "type": "hydrogenation of the C=C bond", "reaction_enthalpy_ev": -1.625, "gibbs_energy_of_reaction_ev": -1.258}
{"reaction": "C=C=CB(O)O + BrBr → OB(O)C=C(Br)CBr", "type": "addition of bromine to the C=C bond", "reaction_enthalpy_ev": -1.521, "gibbs_energy_of_reaction_ev": -1.021}
{"reaction": "C=C=CB(O)O + O → CC(O)=CB(O)O", "type": "addition of water to the C=C bond", "reaction_enthalpy_ev": -1.361, "gibbs_energy_of_reaction_ev": -0.851}
{"reaction": "C=C=CB(O)O + O → C=C(O)CB(O)O", "type": "addition of water to the C=C bond", "reaction_enthalpy_ev": -1.044, "gibbs_energy_of_reaction_ev": -0.537}
{"reaction": "C=C=CC#CC + O → C=CC(O)C#CC", "type": "addition of water to the C=C bond", "reaction_enthalpy_ev": -0.725, "gibbs_energy_of_reaction_ev": -0.236}
{"reaction": "C=C=CC#CC + Br → CC#CC=CCBr", "type": "addition of hydrogen bromide to the C=C bond", "reaction_enthalpy_ev": -1.272, "gibbs_energy_of_reaction_ev": -0.804}
{"reaction": "C=C=CC#CC + C=CC=C → C=C1CC=CCC1C#CC", "type": "Diels-Alder reaction with 1,3-butadiene", "reaction_enthalpy_ev": -2.184, "gibbs_energy_of_reaction_ev": -1.538}
{"reaction": "C=C=CC#CC + C=CC=C → CC#CC=C1CC=CCC1", "type": "Diels-Alder reaction with 1,3-butadiene", "reaction_enthalpy_ev": -2.362, "gibbs_energy_of_reaction_ev": -1.730}
{"reaction": "C=C=CC#N + [H][H] → C=CCC#N", "type": "hydrogenation of the C=C bond", "reaction_enthalpy_ev": -1.756, "gibbs_energy_of_reaction_ev": -1.371}
{"reaction": "C=C=CC#N + BrBr → N#CC=C(Br)CBr", "type": "addition of bromine to the C=C bond", "reaction_enthalpy_ev": -1.612, "gibbs_energy_of_reaction_ev": -1.127}
{"reaction": "C=C=CC#N + Cl → C=CC(Cl)C#N", "type": "addition of hydrogen chloride to the C=C bond", "reaction_enthalpy_ev": -0.833, "gibbs_energy_of_reaction_ev": -0.369}
{"reaction": "C=C=CC#N + O → C=C(O)CC#N", "type": "addition of water to the C=C bond", "reaction_enthalpy_ev": -1.161, "gibbs_energy_of_reaction_ev": -0.667}
{"reaction": "C=C=CC(=O)OC + Cl → COC(=O)C=CCCl", "type": "addition of hydrogen chloride to the C=C bond", "reaction_enthalpy_ev": -1.092, "gibbs_energy_of_reaction_ev": -0.629}
{"reaction": "C=C=CC(=O)OC + O → C=C(O)CC(=O)OC", "type": "addition of water to the C=C bond", "reaction_enthalpy_ev": -1.168, "gibbs_energy_of_reaction_ev": -0.649}
{"reaction": "C=C=CC(=O)OC + C=CC=C → C=C1CC=CCC1C(=O)OC", "type": "Diels-Alder reaction with 1,3-butadiene", "reaction_enthalpy_ev": -2.177, "gibbs_energy_of_reaction_ev": -1.526}
{"reaction": "C=C=CC(=O)OC + Br → C=C(Br)CC(=O)OC", "type": "addition of hydrogen bromide to the C=C bond", "reaction_enthalpy_ev": -1.097, "gibbs_energy_of_reaction_ev": -0.623}